# Computed geometry and vibrations (gas phase, Å, at the energy minimum)

## COC(=O)[C@H]1C=CCC[C@H]1CCO, C10H16O3

Harmonic vibrations (cm^-1): 34, 73, 120, 130, 145, 152, 169, 203, 226, 258, 299, 308, 388, 411, 442, 467, 518, 565, 595, 626, 730, 754, 794, 819, 861, 880, 904, 934, 974, 993, 994, 1027, 1040, 1080, 1092, 1102, 1135, 1139, 1171, 1184, 1203, 1221, 1227, 1268, 1283, 1306, 1318, 1327, 1346, 1372, 1379, 1391, 1397, 1410, 1430, 1459, 1477, 1482, 1488, 1497, 1500, 1507, 1524, 1708, 1751, 3000, 3008, 3016, 3025, 3034, 3056, 3062, 3067, 3074, 3082, 3089, 3151, 3154, 3175, 3182, 3718
Zero-point energy: 158.5 kcal/mol
Entropy at 298.15 K (vibrations below 60 cm^-1 counted as 60): 468.6 J/(mol K)
Rotational constants (GHz): 0.900, 0.761, 0.516

29
COC(=O)[C@H]1C=CCC[C@H]1CCO C10H16O3
H 1.0611 -2.3313 0.8551
H 0.5051 -1.3988 3.1915
H 0.1226 1.0619 -2.6720
C 1.0052 -0.3874 -0.0743
H -3.4978 -0.3601 -0.6363
H -4.0151 0.2734 0.9523
C 0.5995 -1.3587 1.0324
C -3.4159 0.4622 0.0694
C 1.0045 -0.8312 2.4037
H -0.4833 -1.5068 1.0015
H 2.0775 -0.9814 2.5589
C 0.8549 -1.0202 -1.4567
C -1.1689 0.8667 -0.4038
H 0.7534 1.0474 3.5552
H 1.4117 -0.8711 -3.5166
H 0.7324 1.6922 -0.5249
C 0.3225 1.4124 1.5479
C 0.2529 0.9538 0.1167
C 1.5324 -0.2806 -2.6022
O -2.0668 0.5785 0.5412
O 1.0787 1.0437 -2.8070
H 2.0643 -0.1431 0.0662
H -3.7238 1.3822 -0.4193
O -1.4798 1.0181 -1.5665
C 0.6845 0.6249 2.5602
H 2.6028 -0.2052 -2.4031
H 0.0818 2.4509 1.7391
H -0.2016 -1.1760 -1.6922
H 1.3050 -2.0162 -1.4166

## COC(CS)OC, C4H10O2S

Harmonic vibrations (cm^-1): 84, 98, 101, 158, 184, 223, 268, 290, 307, 392, 518, 642, 738, 815, 926, 945, 1066, 1082, 1115, 1170, 1183, 1188, 1202, 1228, 1269, 1286, 1397, 1409, 1466, 1472, 1483, 1499, 1508, 1518, 1526, 2716, 3021, 3028, 3043, 3080, 3093, 3098, 3142, 3148, 3151
Zero-point energy: 89.0 kcal/mol
Entropy at 298.15 K (vibrations below 60 cm^-1 counted as 60): 394.3 J/(mol K)
Rotational constants (GHz): 3.134, 1.392, 1.061

17
COC(CS)OC C4H10O2S
H -1.2369 -0.0956 -1.1062
C -0.5493 -0.1472 -0.2575
H 0.9456 1.0800 1.4890
H 0.0643 -1.5862 1.2224
H 0.5867 -2.6352 -1.1250
O -0.9004 0.9555 0.5398
H 0.3584 0.9065 -2.4753
H -0.3732 2.0917 2.1169
H -0.3556 0.3551 2.4606
O 0.7750 -0.0795 -0.7022
H 2.0391 0.9485 -1.8955
H -1.6813 -1.5100 0.9369
C -0.7033 -1.4740 0.4607
C -0.1204 1.1158 1.7145
C 0.9977 0.9993 -1.5940
S -0.6471 -2.8814 -0.6737
H 0.8005 1.9567 -1.1114

## CC(C)[C@H](O)/C=C\C(=O)C1CCC1, C11H18O2

Harmonic vibrations (cm^-1): 23, 33, 77, 84, 110, 142, 147, 204, 217, 232, 280, 289, 323, 338, 376, 407, 464, 504, 534, 573, 605, 695, 734, 774, 803, 817, 877, 903, 930, 937, 941, 955, 965, 975, 1005, 1022, 1044, 1048, 1092, 1110, 1140, 1161, 1173, 1204, 1210, 1232, 1238, 1252, 1262, 1278, 1281, 1285, 1330, 1354, 1375, 1382, 1406, 1419, 1432, 1456, 1486, 1493, 1496, 1496, 1511, 1519, 1521, 1660, 1726, 2988, 3020, 3029, 3033, 3057, 3064, 3071, 3081, 3098, 3102, 3114, 3123, 3133, 3144, 3145, 3145, 3172, 3735
Zero-point energy: 171.0 kcal/mol
Entropy at 298.15 K (vibrations below 60 cm^-1 counted as 60): 495.5 J/(mol K)
Rotational constants (GHz): 1.737, 0.350, 0.329

31
CC(C)[C@H](O)/C=C\C(=O)C1CCC1 C11H18O2
C 1.7571 -0.2734 0.2719
O 2.5344 0.8309 -0.1616
H 1.0483 -0.1189 2.3699
C -3.2007 0.4512 -0.2243
C -2.8370 2.0605 -1.6186
O -0.0312 1.5068 -1.1073
H -0.9351 1.1431 2.0186
H -4.4706 0.5635 -2.0915
H 1.1800 -0.6690 -0.5737
H 4.3937 -2.4997 0.0692
H 2.5613 -3.3742 1.5573
H -2.2258 1.6425 -2.4161
C 3.7379 -1.7051 -0.2867
H -4.8556 1.7455 -0.8277
C 1.9003 -2.6078 1.1547
C -0.3112 0.8968 1.1679
H 1.4017 -3.0244 0.2775
H -3.0113 3.1147 -1.8158
H 3.2057 -0.9748 1.6547
H -3.6642 0.1912 0.7239
H 1.9115 1.3976 -0.6343
H 1.1367 -2.3986 1.9039
C 2.6948 -1.3652 0.7682
C -2.2455 1.6803 -0.2521
C -0.7797 1.3813 -0.1497
H -2.7050 -0.4276 -0.6362
H 3.2522 -2.0552 -1.1999
C 0.7985 0.1674 1.3536
H 4.3403 -0.8365 -0.5367
C -4.0560 1.1699 -1.2907
H -2.5257 2.3873 0.5316

## O=CC(C=O)/C=C/S, C5H6O2S

Harmonic vibrations (cm^-1): 52, 68, 84, 131, 184, 229, 276, 302, 341, 410, 634, 663, 795, 808, 830, 898, 961, 965, 1045, 1061, 1149, 1229, 1272, 1320, 1338, 1412, 1421, 1666, 1770, 1788, 2705, 2948, 2970, 3022, 3166, 3177
Zero-point energy: 61.6 kcal/mol
Entropy at 298.15 K (vibrations below 60 cm^-1 counted as 60): 405.4 J/(mol K)
Rotational constants (GHz): 3.012, 0.806, 0.678

14
O=CC(C=O)/C=C/S C5H6O2S
O 1.8837 0.2394 2.0577
C 0.5885 0.5428 0.0489
H -2.7280 -2.0051 -0.4883
H 1.1031 0.7184 -0.9031
C 1.5891 -0.1553 0.9581
S -2.0886 -2.1449 -1.6552
H 2.0148 -1.0864 0.5469
C -0.5937 -0.3518 -0.1699
H 1.0692 2.5692 0.8198
H -0.0774 -0.9621 -2.1178
C -0.7755 -1.0487 -1.2934
C 0.2213 1.8896 0.6415
O -0.9068 2.2154 0.9068
H -1.2997 -0.4206 0.6481

## CP(C)CC=C=CC(F)(F)F, C7H10F3P

Harmonic vibrations (cm^-1): 29, 29, 52, 67, 106, 180, 185, 204, 218, 252, 292, 305, 348, 429, 447, 530, 562, 570, 678, 697, 715, 733, 777, 803, 838, 860, 888, 900, 928, 966, 1009, 1132, 1165, 1175, 1177, 1218, 1302, 1316, 1330, 1335, 1452, 1466, 1467, 1476, 1477, 1481, 2040, 3023, 3026, 3032, 3091, 3114, 3114, 3128, 3130, 3154, 3183
Zero-point energy: 98.1 kcal/mol
Entropy at 298.15 K (vibrations below 60 cm^-1 counted as 60): 480.1 J/(mol K)
Rotational constants (GHz): 2.385, 0.318, 0.313

21
CP(C)CC=C=CC(F)(F)F C7H10F3P
F 0.3224 -3.7279 -2.2583
C 1.4107 2.2134 2.1525
H 1.1723 2.0099 3.1956
H -0.0495 1.8248 -1.3019
C -0.8559 -3.2873 -1.7930
H -2.3143 -0.1389 0.6364
H 1.5708 1.5271 -0.6385
C -0.9153 -1.7951 -1.8149
C -1.1130 -1.0873 -0.7345
C -0.1861 0.1336 1.2121
H -0.3804 -0.1254 2.2551
H -0.7842 -1.3422 -2.7886
C -1.2977 -0.3886 0.3529
H 0.7677 -0.3098 0.9203
C 0.6697 2.1361 -0.5454
H 2.2256 1.5597 1.8374
P -0.0885 1.9836 1.1182
H 1.7417 3.2487 2.0812
F -1.0195 -3.7937 -0.5731
H 0.9236 3.1788 -0.7317
F -1.8000 -3.8195 -2.5818

## O=CCNC(=O)OCC(F)(F)F, C5H6F3NO3

Harmonic vibrations (cm^-1): 20, 42, 51, 68, 112, 133, 212, 237, 242, 300, 349, 392, 498, 513, 536, 585, 661, 684, 730, 758, 786, 857, 921, 984, 1024, 1097, 1128, 1210, 1214, 1227, 1245, 1255, 1320, 1347, 1385, 1412, 1441, 1486, 1493, 1556, 1782, 1809, 2977, 3028, 3056, 3102, 3169, 3630
Zero-point energy: 77.3 kcal/mol
Entropy at 298.15 K (vibrations below 60 cm^-1 counted as 60): 462.3 J/(mol K)
Rotational constants (GHz): 2.324, 0.381, 0.359

18
O=CCNC(=O)OCC(F)(F)F C5H6F3NO3
F 3.5926 -0.5193 -0.1998
F 3.5083 -2.2542 1.0795
C 2.7642 -1.3735 0.4034
H -2.4196 -0.2887 -1.3392
C -2.7431 1.8005 -1.4677
H 1.2059 -1.4157 1.8497
O 1.0284 0.2500 0.6376
H -3.7959 1.7650 -1.7874
C -2.2595 0.5951 -0.7145
N -0.8816 0.7622 -0.3634
F 2.1042 -2.0321 -0.5482
C -0.2546 -0.1487 0.4013
H -0.4081 1.5975 -0.6636
O -2.0424 2.7500 -1.7174
O -0.7495 -1.1633 0.8296
C 1.8234 -0.6709 1.3549
H 2.4167 -0.1153 2.0753
H -2.8892 0.4614 0.1698